Bond dissociation enthalpies of CCN1CCOC(O)C1, calculated (gas phase, 298.15 K, ±0.5 kcal/mol)

| bond | radicals formed | bond dissociation enthalpy (kcal/mol) |
| --- | --- | --- |
| C-C | methyl radical ([CH3]) + [CH2]N1CCOC(O)C1 | 83.3 |
| C-N | ethyl radical ([CH2]C) + OC1C[N]CCO1 | 81.8 |
| C-O | CCN1C[CH]OCC1 + hydroxyl radical ([OH]) | 100.5 |
| C-H | [CH2]CN1CCOC(O)C1 + hydrogen atom ([H]) | 101.2 |
| C-H | C[CH]N1CCOC(O)C1 + hydrogen atom ([H]) | 93.2 |
| C-H | CCN1[CH]COC(O)C1 + hydrogen atom ([H]) | 94.2 |
| C-H | CCN1C[CH]OC(O)C1 + hydrogen atom ([H]) | 96.6 |
| C-H | CCN1CCO[C](O)C1 + hydrogen atom ([H]) | 95.9 |
| O-H | CCN1CCOC([O])C1 + hydrogen atom ([H]) | 104.9 |
| C-H | CCN1[CH]C(O)OCC1 + hydrogen atom ([H]) | 93.7 |